Distorted molecules: calculated positions (Å), displacements from the relaxed shape (Å), forces (eV/Å, ±0.009) and work on the way back, half of force times distance (eV); atoms in the order of the SMILES, hydrogens last

## CO[C@H](O)[C@H](O)C[C@@H]1CO1

22
positions, displacements, forces, work
C 1.452 1.720 1.590 0.000 0.000 0.000 2.848 3.584 0.929 0.000
O 1.542 0.508 1.093 0.412 0.085 -0.026 -6.421 -5.073 -1.131 1.524
C -0.244 0.140 1.206 0.000 0.000 0.000 0.758 -1.276 0.403 0.000
O -0.674 0.044 2.534 0.000 0.000 0.000 1.097 0.353 -1.123 0.000
C -0.434 -1.187 0.482 0.000 0.000 0.000 0.777 0.234 0.073 0.000
O 0.335 -2.174 1.156 0.000 0.000 0.000 -0.112 -0.007 0.050 0.000
C -0.087 -1.119 -0.997 0.000 0.000 0.000 0.026 0.067 -0.013 0.000
C -1.046 -0.265 -1.772 0.000 0.000 0.000 -0.010 0.024 -0.008 0.000
C -0.622 0.510 -2.935 0.000 0.000 0.000 -0.007 0.007 -0.029 0.000
O -0.859 1.155 -1.681 0.000 0.000 0.000 -0.012 -0.025 0.027 0.000
H 1.171 1.835 2.635 0.000 0.000 0.000 -0.215 -0.262 0.159 0.000
H 0.942 2.477 0.990 0.000 0.000 0.000 -0.211 -0.112 -0.175 0.000
H 2.526 1.838 1.484 0.000 0.000 0.000 0.627 2.158 0.800 0.000
H -0.822 0.944 0.749 0.000 0.000 0.000 0.868 0.350 -0.049 0.000
H -0.336 -0.798 2.864 0.000 0.000 0.000 -0.005 -0.074 -0.011 0.000
H -1.474 -1.488 0.606 0.000 0.000 0.000 -0.075 0.036 0.035 0.000
H 1.242 -1.854 1.155 0.000 0.000 0.000 0.077 0.047 0.000 0.000
H -0.113 -2.135 -1.393 0.000 0.000 0.000 -0.013 -0.025 0.003 0.000
H 0.925 -0.728 -1.117 0.000 0.000 0.000 -0.009 0.003 0.028 0.000
H -2.090 -0.559 -1.723 0.000 0.000 0.000 -0.007 -0.006 -0.006 0.000
H -1.338 0.749 -3.712 0.000 0.000 0.000 0.024 -0.008 0.026 0.000
H 0.417 0.472 -3.237 0.000 0.000 0.000 -0.007 0.006 0.011 0.000

Sum of the work: 1.524 eV. Energy above the relaxed shape: 2.053 eV

## N#C[C@](O)(C[C@@H]1CO1)c1ccc([N+](=O)[O-])cc1

27
positions, displacements, forces, work
N -2.845 -0.605 1.647 0.107 0.044 0.009 -5.261 -1.331 6.941 0.280
C -2.240 -0.470 0.744 -0.083 -0.016 -0.079 4.159 1.710 -4.883 -0.007
C -1.190 -0.247 -0.160 -0.080 0.032 0.059 3.200 -1.376 -3.963 0.267
O -1.654 0.054 -1.481 0.029 -0.160 -0.079 0.612 2.312 0.903 0.212
C -0.413 -1.734 -0.357 0.029 -0.086 0.111 -0.747 2.811 -5.001 0.409
C -1.414 -2.796 -0.732 0.027 -0.087 0.100 3.513 1.888 -4.488 0.259
C -1.200 -3.586 -2.009 0.061 -0.041 0.008 -5.428 -1.216 3.488 0.127
O -2.108 -2.405 -1.907 0.082 0.049 0.131 -0.282 -1.969 -0.725 0.107
C -0.034 0.927 0.224 0.034 0.213 -0.045 -10.187 -13.017 10.267 1.790
C 0.449 1.555 -0.659 -0.066 -0.040 -0.023 6.642 8.350 -9.307 0.279
C 1.410 2.402 -0.187 -0.108 -0.060 0.031 4.365 4.306 -0.896 0.379
C 1.902 2.332 1.182 -0.018 -0.090 0.076 4.295 7.126 -9.867 0.734
N 3.084 3.219 1.541 0.101 -0.114 -0.012 -0.828 4.821 -7.353 0.272
O 3.433 3.393 2.596 0.092 0.139 -0.122 1.209 -2.422 9.877 0.715
O 3.583 4.160 0.770 0.138 0.050 0.039 -2.087 -3.004 -2.280 0.264
C 1.397 1.521 1.961 0.045 -0.037 -0.068 -1.675 -4.639 9.807 0.285
C 0.357 0.778 1.555 0.008 0.076 -0.045 -2.818 -2.538 1.459 0.141
H -2.131 -0.622 -1.957 -0.074 -0.087 -0.072 0.063 -0.860 0.530 -0.016
H 0.121 -2.014 0.442 0.018 -0.061 0.016 2.148 -0.735 2.999 -0.066
H 0.308 -1.545 -1.357 0.033 -0.047 -0.082 -1.759 -0.400 2.873 0.137
H -1.999 -3.122 -0.009 0.058 -0.036 0.016 -2.639 -1.891 3.197 0.017
H -0.473 -3.433 -2.650 -0.091 -0.029 -0.020 3.854 1.038 -2.489 0.166
H -1.699 -4.617 -2.177 0.025 -0.096 -0.122 0.483 1.999 0.612 0.127
H 0.368 1.591 -1.716 0.194 -0.017 -0.058 -1.133 -0.425 -0.497 0.092
H 1.854 3.217 -0.995 -0.129 0.058 -0.098 -0.757 -2.211 2.632 0.144
H 1.726 1.537 3.052 0.038 -0.033 0.000 -0.285 -0.373 -1.536 -0.001
H -0.197 0.025 2.332 -0.075 -0.012 0.021 1.341 2.051 -2.297 0.087

Sum of the work: 7.201 eV. Energy above the relaxed shape: 7.188 eV

## C#CCCC(=O)/N=C/C(=O)O

18
positions, displacements, forces, work
C -0.253 -2.738 -0.007 0.000 0.000 0.000 -0.051 0.076 0.022 0.000
C -0.937 -1.774 0.233 0.000 0.000 0.000 0.040 -0.055 -0.013 0.000
C -1.728 -0.568 0.469 0.000 0.000 0.000 0.021 0.009 0.009 0.000
C -1.775 0.328 -0.772 0.000 0.000 0.000 -0.018 -0.033 -0.025 0.000
C -0.408 0.723 -1.268 0.000 0.000 0.000 0.037 0.036 0.100 0.000
O -0.092 0.783 -2.426 0.000 0.000 0.000 -0.006 -0.012 -0.084 0.000
N 0.488 1.121 -0.232 0.000 0.000 0.000 -0.141 -0.102 -0.174 0.000
C 1.570 0.471 -0.101 0.000 0.000 0.000 -0.709 0.291 -0.222 0.000
C 2.546 0.899 0.959 0.000 0.000 0.000 -15.498 8.412 -3.127 0.000
O 3.452 0.385 1.122 -0.124 0.071 -0.022 17.168 -9.731 3.085 1.444
O 2.166 1.966 1.665 0.000 0.000 0.000 -0.935 1.084 0.335 0.000
H 0.336 -3.599 -0.203 0.000 0.000 0.000 0.010 -0.022 -0.005 0.000
H -2.743 -0.845 0.749 0.000 0.000 0.000 -0.015 -0.003 0.001 0.000
H -1.302 -0.019 1.310 0.000 0.000 0.000 -0.006 -0.010 -0.021 0.000
H -2.316 1.246 -0.535 0.000 0.000 0.000 -0.005 0.015 0.005 0.000
H -2.283 -0.167 -1.597 0.000 0.000 0.000 0.004 0.012 0.016 0.000
H 1.849 -0.391 -0.703 0.000 0.000 0.000 -0.005 -0.021 -0.025 0.000
H 1.305 2.247 1.316 0.000 0.000 0.000 0.106 0.054 0.122 0.000

Sum of the work: 1.444 eV. Energy above the relaxed shape: 1.219 eV

## COC[C@H]1CC[C@@H]1CO

23
positions, displacements, forces, work
C 2.758 -1.245 1.400 0.152 -0.015 0.027 -11.082 -4.629 0.972 0.794
O 1.579 -0.699 0.344 -0.164 -0.089 -0.100 13.162 4.405 0.891 1.320
C 0.555 -1.371 0.413 0.079 -0.126 0.023 -5.847 -1.064 -6.912 0.243
C -0.306 -0.590 -0.633 0.092 -0.127 -0.084 -3.125 1.767 2.476 0.360
C -1.838 -0.905 -0.657 0.039 -0.036 0.053 0.861 2.887 -5.034 0.169
C -2.201 0.620 -0.723 0.022 -0.013 0.092 -0.734 1.987 -2.767 0.148
C -0.929 0.926 -0.004 -0.049 -0.016 0.114 4.758 -0.790 -3.506 0.310
C 0.016 2.063 -0.378 0.088 -0.075 0.176 -7.844 1.336 -7.374 1.044
O 1.254 2.089 -0.151 0.091 -0.139 -0.280 3.737 6.353 0.804 0.384
H 2.521 -2.357 1.156 -0.258 -0.082 0.052 1.682 1.621 0.216 0.278
H 3.691 -0.912 1.292 0.142 -0.221 -0.060 3.188 1.816 -0.206 -0.032
H 1.938 -1.322 2.499 -0.249 -0.133 0.117 3.283 1.145 -2.669 0.641
H 0.222 -1.282 1.288 0.192 -0.015 -0.104 -4.069 0.080 7.210 0.766
H 0.450 -2.327 0.053 -0.148 -0.046 0.002 0.951 -3.177 -0.649 -0.002
H 0.129 -0.467 -1.664 0.044 -0.069 -0.136 -0.206 -0.073 1.342 0.093
H -2.226 -1.429 -1.512 -0.086 0.090 0.030 0.034 -0.454 -0.464 0.029
H -2.227 -1.329 0.131 0.039 -0.032 -0.085 -1.550 -2.242 4.575 0.189
H -2.318 1.053 -1.928 -0.109 0.085 -0.075 1.057 -1.336 3.230 0.236
H -3.014 1.217 -0.276 0.121 0.234 0.063 -0.434 -1.328 0.149 0.177
H -0.968 1.041 1.020 0.045 0.078 0.053 -0.657 -1.059 2.572 -0.012
H -0.546 3.035 -0.375 0.069 -0.026 -0.032 0.722 -0.133 1.655 0.000
H -0.034 2.121 -1.571 -0.118 0.034 0.068 -0.469 -0.863 1.148 -0.052
H 1.621 1.367 0.145 0.094 0.032 -0.046 2.583 -6.252 2.337 0.032

Sum of the work: 7.115 eV. Energy above the relaxed shape: 7.701 eV

## C=CCS/C=C/OC

18
positions, displacements, forces, work
C -0.502 2.228 1.243 -0.045 0.004 -0.015 2.243 1.203 1.577 0.060
C -0.583 2.309 -0.069 0.017 -0.028 -0.007 0.246 1.122 0.052 0.014
C -1.515 1.540 -0.856 0.025 0.036 0.007 -1.584 -1.002 -1.030 0.041
S -0.692 0.397 -2.003 -0.032 0.010 -0.001 0.533 -0.189 0.093 0.010
C 0.238 -0.570 -0.861 0.012 0.030 -0.004 -1.185 -2.161 -0.498 0.039
C -0.026 -1.917 -0.767 0.022 -0.007 0.007 -1.608 2.648 -1.766 0.033
O 0.577 -2.808 -0.055 -0.015 0.022 -0.027 1.354 -1.748 1.518 0.050
C 1.640 -2.365 0.773 -0.020 -0.017 0.004 0.252 1.545 -1.120 0.018
H -1.044 1.525 1.813 0.006 0.006 -0.013 -0.737 -0.661 0.421 0.007
H 0.265 2.826 1.844 0.019 -0.012 0.042 -1.240 -0.761 -1.067 0.030
H 0.007 3.036 -0.594 -0.004 -0.005 0.022 0.328 0.138 -0.196 0.003
H -2.177 0.929 -0.235 0.016 0.015 -0.013 0.068 0.176 0.043 -0.002
H -2.163 2.144 -1.524 -0.007 0.021 -0.006 0.431 -0.107 0.395 0.004
H 1.012 -0.164 -0.278 -0.004 -0.033 0.011 0.806 0.792 0.412 0.012
H -0.847 -2.374 -1.335 -0.001 -0.019 0.015 0.359 0.398 0.129 0.003
H 2.043 -3.210 1.266 -0.016 -0.003 -0.029 0.137 -0.714 0.560 0.008
H 2.437 -1.905 0.138 0.002 -0.004 -0.005 -0.519 -0.321 0.420 0.001
H 1.276 -1.584 1.455 -0.027 0.022 -0.030 0.115 -0.357 0.057 0.006

Sum of the work: 0.337 eV. Energy above the relaxed shape: 0.338 eV